## Reaction energies (computed, isolated molecules, 298.15 K, ±3 kJ/mol)

| reaction | type | reaction enthalpy (kJ/mol) |
| --- | --- | --- |
| NCc1ccc(Cc2ccccc2)s1 + chlorine (ClCl) -> NCc1ccc(C(Cl)c2ccccc2)s1 + hydrogen chloride (Cl) | chlorination of a saturated carbon | -116 |
| CC(C)(C)CC(=O)CC(F)(F)F + hydrogen cyanide (C#N) -> CC(C)(C)CC(O)(C#N)CC(F)(F)F | addition of hydrogen cyanide to the carbonyl group | -31 |
| C#CC=CCc1ccccc1 + methane (C) -> propyne (C#CC) + allylbenzene (C=CCc1ccccc1) | exchange of groups with methane | 27 |
| CSC1CC(=O)N(C(F)(F)F)C1 + chlorine (ClCl) -> CSC1(Cl)CC(=O)N(C(F)(F)F)C1 + hydrogen chloride (Cl) | chlorination of a saturated carbon | -120 |
| CC(=O)CC1CCC([N+](=O)[O-])CC1 + hydrogen cyanide (C#N) -> CC(O)(C#N)CC1CCC([N+](=O)[O-])CC1 | addition of hydrogen cyanide to the carbonyl group | -37 |
| COC(=O)c1cncc(C(C)(C)C)c1 + nitric acid (O[N+](=O)[O-]) -> COC(=O)c1cnc([N+](=O)[O-])c(C(C)(C)C)c1 + water (O) | nitration of the aromatic ring with nitric acid | -100 |